# Computed electron affinities of radicals (gas phase, 298.15 K, machine-learned potential, ±2 kJ/mol)

| radical | anion | electron affinity (kJ/mol) |
| --- | --- | --- |
| CP(C)C1CCCCC1[N]N | CP(C)C1CCCCC1[N-]N | 39.2 |
| CP(C)C1CCCCC1N[NH] | CP(C)C1CCCCC1N[NH-] | 30.4 |
| COC(=O)c1cncc(C[NH])c1 | COC(=O)c1cncc(C[NH-])c1 | 132.8 |
| CSC[N]C(=O)c1cccc(SC)c1 | CSC[N-]C(=O)c1cccc(SC)c1 | 310.6 |
| O=C[CH]P | O=C[CH-]P | 209.7 |